A relaxed molecule, calculated positions (Å). Atoms in no particular order

27
C12H12O2S
C -1.030 0.748 0.508
C -1.608 -2.004 -3.577
C -1.126 1.593 1.657
O 1.672 3.666 3.025
H -2.001 2.075 2.055
C -0.994 -0.770 -3.763
H 1.825 0.173 -1.022
H -1.820 0.438 -0.153
H -1.188 -0.197 -4.658
H 2.184 1.792 5.132
H 1.066 0.523 4.550
H 2.462 1.032 3.541
H 0.346 0.691 -2.940
C 1.711 1.350 4.259
H -0.285 -2.805 -0.562
H -1.821 -3.697 -2.275
C 0.136 -0.998 -1.637
S 0.717 2.648 3.514
C 1.038 -0.436 -0.573
H 1.535 -1.245 -0.032
C 0.281 0.402 0.398
H -2.280 -2.394 -4.330
C -0.128 -0.271 -2.796
O 1.007 0.966 1.403
C -1.350 -2.737 -2.424
C -0.482 -2.234 -1.460
C 0.132 1.688 2.161

Bonds of each atom but hydrogen, with their lengths:
C1: C3 1.429, H8 1.076, C21 1.360
C2: C6 1.391, H22 1.082, C25 1.390
C3: C1 1.429, H5 1.075, C27 1.359
O4: S18 1.479
C6: C2 1.391, H9 1.080, C23 1.391
C14: H10 1.087, H11 1.088, H12 1.087, S18 1.797
C17: C19 1.504, C23 1.393, C26 1.393
S18: O4 1.479, C14 1.797, C27 1.759
C19: H7 1.092, C17 1.504, H20 1.093, C21 1.489
C21: C1 1.360, C19 1.489, O24 1.362
C23: C6 1.391, H13 1.082, C17 1.393
O24: C21 1.362, C27 1.364
C25: C2 1.390, H16 1.080, C26 1.391
C26: H15 1.082, C17 1.393, C25 1.391
C27: C3 1.359, S18 1.759, O24 1.364

Double bond: O4=S18
Aromatic bonds: C1:C3, C1:C21, C2:C6, C2:C25, C3:C27, C6:C23, C17:C23, C17:C26, C21:O24, O24:C27, C25:C26

SMILES: C[S@@](=O)c1ccc(Cc2ccccc2)o1

Atoms in the order of the SMILES: C14, S18, O4, C27, C3, C1, C21, C19, C17, C23, C6, C2, C25, C26, O24